# Heats of reaction, computed (isolated molecules, 298.15 K, ±0.03 eV)

{"reaction": "CC(=[N+]=[N-])c1ccc(C#N)cc1 + nitric acid, O[N+](=O)[O-] -> CC(=[N+]=[N-])c1ccc(C#N)cc1[N+](=O)[O-] + water, O", "type": "nitration of the aromatic ring with nitric acid", "delta_h_ev": -0.961, "gibbs_energy_of_reaction_ev": -0.878}
{"reaction": "CC(=[N+]=[N-])c1ccc(C#N)cc1 + water, O -> CC(O)c1ccc(C#N)cc1 + nitrogen, N#N", "type": "exchange of diazo nitrogen for water", "delta_h_ev": -2.342, "gibbs_energy_of_reaction_ev": -2.305}
{"reaction": "CC(=[N+]=[N-])c1ccc(C#N)cc1 + nitric acid, O[N+](=O)[O-] -> CC(=[N+]=[N-])c1ccc(C#N)c([N+](=O)[O-])c1 + water, O", "type": "nitration of the aromatic ring with nitric acid", "delta_h_ev": -1.035, "gibbs_energy_of_reaction_ev": -0.966}
{"reaction": "CC(=[N+]=[N-])c1ccc(C#N)cc1 + chlorine, ClCl -> CC(=[N+]=[N-])c1ccc(C#N)cc1Cl + hydrogen chloride, Cl", "type": "chlorination of the aromatic ring", "delta_h_ev": -1.080, "gibbs_energy_of_reaction_ev": -1.041}
{"reaction": "CC(=[N+]=[N-])c1ccc(C)cc1 + chlorine, ClCl -> CC(=[N+]=[N-])c1ccc(C)c(Cl)c1 + hydrogen chloride, Cl", "type": "chlorination of the aromatic ring", "delta_h_ev": -1.312, "gibbs_energy_of_reaction_ev": -1.260}
{"reaction": "CC(=[N+]=[N-])c1ccc(C)cc1 + chlorine, ClCl -> CC(=[N+]=[N-])c1ccc(C)cc1Cl + hydrogen chloride, Cl", "type": "chlorination of the aromatic ring", "delta_h_ev": -1.147, "gibbs_energy_of_reaction_ev": -1.112}
{"reaction": "CC(=[N+]=[N-])c1ccc(C)cc1 + nitric acid, O[N+](=O)[O-] -> CC(=[N+]=[N-])c1ccc(C)c([N+](=O)[O-])c1 + water, O", "type": "nitration of the aromatic ring with nitric acid", "delta_h_ev": -1.258, "gibbs_energy_of_reaction_ev": -1.158}
{"reaction": "CC(=[N+]=[N-])c1ccc(C)cc1 + chlorine, ClCl -> Cc1ccc(C(CCl)=[N+]=[N-])cc1 + hydrogen chloride, Cl", "type": "chlorination of a saturated carbon", "delta_h_ev": -1.202, "gibbs_energy_of_reaction_ev": -1.175}
{"reaction": "CC(=[N+]=[N-])c1ccc(Cl)cc1 + methane, C -> ethane, CC + [N-]=[N+]=Cc1ccc(Cl)cc1", "type": "exchange of groups with methane", "delta_h_ev": 0.197, "gibbs_energy_of_reaction_ev": 0.163}
{"reaction": "CC(=[N+]=[N-])c1ccc(Cl)cc1 + chlorine, ClCl -> CC(=[N+]=[N-])c1ccc(Cl)cc1Cl + hydrogen chloride, Cl", "type": "chlorination of the aromatic ring", "delta_h_ev": -1.107, "gibbs_energy_of_reaction_ev": -1.071}
{"reaction": "CC(=[N+]=[N-])c1ccc(Cl)cc1 + water, O -> CC(O)c1ccc(Cl)cc1 + nitrogen, N#N", "type": "exchange of diazo nitrogen for water", "delta_h_ev": -2.374, "gibbs_energy_of_reaction_ev": -2.335}
{"reaction": "CC(=[N+]=[N-])c1ccc(Cl)cc1 + chlorine, ClCl -> CC(=[N+]=[N-])c1ccc(Cl)c(Cl)c1 + hydrogen chloride, Cl", "type": "chlorination of the aromatic ring", "delta_h_ev": -1.188, "gibbs_energy_of_reaction_ev": -1.158}